Computed enthalpies of isomers of C3H4F3N3 (isolated molecules, 298.15 K, machine-learned potential, ±0.018 eV)

{"isomer": "C[C@@H](N=[N+]=[N-])C(F)(F)F", "relative_enthalpy_ev": 0.136}
{"isomer": "FC(F)(F)[C@@H]1CN=NN1", "relative_enthalpy_ev": 0.000}